Reaction thermochemistry, computed (gas phase, 298.15 K, ±1 kcal/mol):

| reaction | type | reaction enthalpy (kcal/mol) |
| --- | --- | --- |
| CC(=O)c1cc(C2CC2)cc(-c2ccccc2)n1 + ClCl (chlorine) = CC(=O)c1cc(C2CC2)cc(-c2ccccc2Cl)n1 + Cl (hydrogen chloride) | chlorination of the aromatic ring | -27.2 |
| CC(=O)c1cc(C2CC2)cc(-c2ccccc2)n1 + O[N+](=O)[O-] (nitric acid) = CC(=O)c1cc(C2CC2)cc(-c2cccc([N+](=O)[O-])c2)n1 + O (water) | nitration of the aromatic ring with nitric acid | -30.7 |
| CC(=O)c1cc(C2CC2)cc(-c2ccccc2)n1 + O (water) = CC(O)(O)c1cc(C2CC2)cc(-c2ccccc2)n1 | hydration of the carbonyl group | -4.1 |
| CC(=O)c1cc(C2CC2)cc(-c2ccccc2)n1 + [H][H] (hydrogen) = CC(=O)c1cc(C(C)C)cc(-c2ccccc2)n1 | opening of the three-membered ring with hydrogen | -36.2 |